Conformers of CC(=O)[C@@H](N)CC1CC1, calculated (isolated molecules, atoms numbered as in the SMILES, hydrogens last, ±0.1 kcal/mol)

conformer  shape                                                                    ΔE (kcal/mol)
1          C1-C2-C4-N5 156°; C2-C4-N5-H14 42°; C2-C4-C6-C7 170°; C4-C6-C7-C8 -86°   0.00
2          C1-C2-C4-N5 135°; C2-C4-N5-H14 -66°; C2-C4-C6-C7 59°; C4-C6-C7-C8 -87°   0.13
3          C1-C2-C4-N5 170°; C2-C4-N5-H14 44°; C2-C4-C6-C7 -70°; C4-C6-C7-C8 157°   0.44
4          C1-C2-C4-N5 -15°; C2-C4-N5-H14 -71°; C2-C4-C6-C7 -62°; C4-C6-C7-C8 158°  1.08
5          C1-C2-C4-N5 -64°; C2-C4-N5-H14 -71°; C2-C4-C6-C7 60°; C4-C6-C7-C8 155°   1.56